Calculated bond strengths of CC(=O)NCC(C)CN (gas phase, 298.15 K, from a machine-learned potential, ±0.02 eV)

{"bond": "N-H", "radicals_formed": "CC(=O)[N]CC(C)CN + hydrogen atom, [H]", "bond_dissociation_enthalpy_ev": 4.664}
{"bond": "C-H", "radicals_formed": "[CH2]C(CN)CNC(C)=O + hydrogen atom, [H]", "bond_dissociation_enthalpy_ev": 4.414}
{"bond": "N-H", "radicals_formed": "CC(=O)NCC(C)C[NH] + hydrogen atom, [H]", "bond_dissociation_enthalpy_ev": 4.385}
{"bond": "C-H", "radicals_formed": "[CH2]C(=O)NCC(C)CN + hydrogen atom, [H]", "bond_dissociation_enthalpy_ev": 4.272}
{"bond": "C-N", "radicals_formed": "CC([NH])=O + [CH2]C(C)CN", "bond_dissociation_enthalpy_ev": 4.263}
{"bond": "C-H", "radicals_formed": "C[C](CN)CNC(C)=O + hydrogen atom, [H]", "bond_dissociation_enthalpy_ev": 4.258}
{"bond": "C-N", "radicals_formed": "acetyl radical, C[C]=O + CC(C[NH])CN", "bond_dissociation_enthalpy_ev": 4.251}
{"bond": "C-H", "radicals_formed": "CC(=O)NCC(C)[CH]N + hydrogen atom, [H]", "bond_dissociation_enthalpy_ev": 3.987}
{"bond": "C-H", "radicals_formed": "CC(=O)N[CH]C(C)CN + hydrogen atom, [H]", "bond_dissociation_enthalpy_ev": 3.987}
{"bond": "C-C", "radicals_formed": "CC(=O)NC[CH]CN + methyl radical, [CH3]", "bond_dissociation_enthalpy_ev": 3.930}
{"bond": "C-C", "radicals_formed": "methyl radical, [CH3] + CC(CN)CN[C]=O", "bond_dissociation_enthalpy_ev": 3.826}
{"bond": "C-N", "radicals_formed": "[CH2]C(C)CNC(C)=O + amino radical, [NH2]", "bond_dissociation_enthalpy_ev": 3.808}
{"bond": "C-C", "radicals_formed": "[CH2]NC(C)=O + C[CH]CN", "bond_dissociation_enthalpy_ev": 3.682}
{"bond": "C-C", "radicals_formed": "C[CH]CNC(C)=O + [CH2]N", "bond_dissociation_enthalpy_ev": 3.631}